Heats of reaction (computed, isolated molecules, 298.15 K, from a machine-learned potential, ±0.03 eV):

reaction: type, reaction enthalpy (eV), Gibbs energy of reaction (eV), log10 K
CC(=O)Nc1cccc(C#N)n1 + O[N+](=O)[O-] → CC(=O)Nc1ccc([N+](=O)[O-])c(C#N)n1 + O: nitration of the aromatic ring with nitric acid, -0.968, -0.904, 15.3
NC(OC(F)(F)F)C(=O)O + CO → COC(=O)C(N)OC(F)(F)F + O: esterification with methanol, -0.259, -0.202, 3.4
NC(C(=O)NCCl)C1CC1 + O → NC(C(=O)O)C1CC1 + NCCl: hydrolysis of the C(=O)-N bond, 0.201, 0.147, -2.5
COc1ccc(O)[nH]1 + O[N+](=O)[O-] → COc1[nH]c(O)cc1[N+](=O)[O-] + O: nitration of the aromatic ring with nitric acid, -1.280, -1.211, 20.5